Computed tautomeric equilibria (isolated molecules, 298.15 K, ±0.3 to 0.9 kcal/mol)

| tautomer A | tautomer B | ΔH (A to B) (kcal/mol) | ΔG (A to B) (kcal/mol) | B at equilibrium (%) |
| --- | --- | --- | --- | --- |
| CC(C)c1ccc2ccc(C(C)(C)C)cc2n1 | CC(C)=C1C=Cc2ccc(C(C)(C)C)cc2N1 | 15.4 | 14.5 | <1 |
| C=NC(=O)CCN | C=NC(O)=CCN | 8.9 | 10.1 | <1 |
| C#Cc1ccncc1OC(C)=O | C#Cc1ccncc1OC(=C)O | 25.0 | 25.4 | <1 |
| C=CCCC(N=O)NC(C)=O | C=CCCC(=NO)NC(=C)O | 3.9 | 3.8 | <1 |
| C=CCCC(N=O)NC(C)=O | C=CCCC(N=C(C)O)=NO | -11.3 | -10.4 | >99 |
| C=CCCC(N=O)NC(C)=O | C=CCCC(=NC(=C)O)NO | 10.5 | 11.4 | <1 |
| C=CCCC(N=O)NC(C)=O | C=CCCC(N=O)N=C(C)O | 13.6 | 12.8 | <1 |
| O=C1NC(=O)C([N+](=O)[O-])N1 | [O-][N+](O)=C1N=C(O)N=C1O | 27.5 | 28.5 | <1 |
| O=C1NC(=O)C([N+](=O)[O-])N1 | O=C1NC(O)=NC1=[N+]([O-])O | 18.3 | 19.3 | <1 |
| O=C1NC(=O)C([N+](=O)[O-])N1 | O=[N+]([O-])c1nc(O)[nH]c1O | 19.8 | 20.7 | <1 |
| O=C1NC(=O)C([N+](=O)[O-])N1 | O=[N+]([O-])C1N=C(O)N=C1O | 28.0 | 28.4 | <1 |
| CC#CCC(=NC)c1ccc(C)cc1 | C=c1ccc(=C(CC#CC)NC)cc1 | 23.3 | 23.9 | <1 |
| C[Si](C)(C)c1cc(NO)c(NC(=O)c2ccccc2)o1 | C[Si](C)(C)c1cc(NO)c(N=C(O)c2ccccc2)o1 | 5.0 | 4.9 | <1 |
| C[Si](C)(C)c1cc(NO)c(NC(=O)c2ccccc2)o1 | C[Si](C)(C)C1=CC(NO)C(=NC(=O)c2ccccc2)O1 | 9.4 | 9.6 | <1 |
| O=[N+]([O-])CCOO | [O-][N+](O)=CCOO | 13.2 | 13.1 | <1 |